Calculated isomers (gas phase, 298.15 K)

C8H12O3 (±0.2 kcal/mol):

| isomer | relative enthalpy (kcal/mol) |
| --- | --- |
| CC(=O)[C@H]1CC[C@H](C(=O)O)C1 | 0.0 |
| CC(=O)[C@H]1CC[C@@H](C(=O)O)C1 | 0.2 |

C6H10N2O2 (±0.2 kcal/mol):

| isomer | relative enthalpy (kcal/mol) |
| --- | --- |
| C=C[C@H](N)N/C=C\C(=O)O | 0.0 |
| C=C[C@H](N)N/C=C/C(=O)O | 2.9 |

C9H7N3O (±0.2 kcal/mol):

| isomer | relative enthalpy (kcal/mol) |
| --- | --- |
| C(=N\c1cnoc1)/c1ccncc1 | 0.0 |
| C(=N/c1cnoc1)/c1ccncc1 | 5.0 |

C3H5NO2 (±0.3 kcal/mol):

| isomer | relative enthalpy (kcal/mol) |
| --- | --- |
| N[C@H]1COC1=O | 0.0 |
| NC(=O)[C@H]1CO1 | 2.7 |
| C=NOC(C)=O | 22.7 |
| O=CCCN=O | 46.8 |
| COCC#[N+][O-] | 63.6 |

C3H4N2O3S (±0.4 kcal/mol):

| isomer | relative enthalpy (kcal/mol) |
| --- | --- |
| CS(=O)(=O)c1nnco1 | 0.0 |
| CS(=O)(=O)c1conn1 | 16.7 |

C4HClF3NO (±0.5 kcal/mol):

| isomer | relative enthalpy (kcal/mol) |
| --- | --- |
| FC(F)(F)c1coc(Cl)n1 | 0.0 |
| FC(F)(F)c1nc(Cl)co1 | 3.5 |
| FC(F)(F)c1cc(Cl)on1 | 25.6 |
| FC(F)(F)c1cc(Cl)no1 | 25.7 |

C9H14OS (±0.2 kcal/mol):

| isomer | relative enthalpy (kcal/mol) |
| --- | --- |
| C=C[C@H](O/C=C/C(=C)C)SC | 0.0 |
| C=C[C@H](O/C=C\C(=C)C)SC | 1.7 |

C15H18ClN3O4S (±1 kcal/mol):

| isomer | relative enthalpy (kcal/mol) |
| --- | --- |
| O=S(=O)(Nc1ccccn1)[C@H]1CCC[C@@H]([C@](O)(Cl)c2cnoc2)C1 | 0.0 |
| C#C[C@H]1CCN(C(=O)OC)[C@@](Cl)(/N=C/c2nocc2COC)[C@@H]1S | 62.2 |